Computed electron affinities of radicals (isolated molecules, 298.15 K, ±0.02 eV):

radical             anion                electron affinity (eV)
C=CC(O)[N]C=CN(C)C  C=CC(O)[N-]C=CN(C)C  1.214